Calculated reaction thermochemistry (gas phase, 298.15 K, from a machine-learned potential, ±0.7 kcal/mol)

reaction	reaction enthalpy (kcal/mol)	Gibbs energy of reaction (kcal/mol)
N#CC=NC(=O)CCCO + hydrogen, [H][H] = N#CCNC(=O)CCCO	-36.9	-27.4
N#CC=NC(=O)CCCO = C=CCC(=O)N=CC#N + water, O	11.6	0.3
N#CCC=NC(=O)CC#N + methane, C = hydrogen cyanide, C#N + CCC=NC(=O)CC#N	4.2	4.0
N#CCC=NC(=O)CC#N + methane, C = CCC#N + N#CCC=NC=O	5.9	3.9
N#CCCC(=O)N=CC(F)F + chlorine, ClCl = N#CCC(Cl)C(=O)N=CC(F)F + hydrogen chloride, Cl	-24.6	-23.4
N#CCCC(=O)N=CC(F)F + methane, C = CC(=O)N=CC(F)F + CCC#N	1.3	-0.9
N#CCCC(=O)N=Cc1cccs1 + water, O = NC(=O)CCC(=O)N=Cc1cccs1	-19.4	-8.0
N#CCCC(=O)N=Cc1cccs1 + chlorine, ClCl = N#CCC(Cl)C(=O)N=Cc1cccs1 + hydrogen chloride, Cl	-25.5	-24.8